Isomers of C7H11FO (calculated, gas phase, 298.15 K, machine-learned potential, ±0.19 kcal/mol)

isomer: enthalpy above the lowest of these (kcal/mol)
CC[C@H]1CC[C@H](F)C1=O: 0.0
CC[C@H]1CC[C@@H](F)C1=O: 0.6